## Reaction thermochemistry (calculated, gas phase, 298.15 K, ±3 kJ/mol)

reaction: type, reaction enthalpy (kJ/mol), Gibbs energy of reaction (kJ/mol)
CS(=O)COC(=N)C[N+](=O)[O-] + methane (C) = CC[N+](=O)[O-] + CS(=O)COC=N: exchange of groups with methane, 13.7, 1.3
CS(=O)COC(=N)C[N+](=O)[O-] + 3 hydrogen ([H][H]) = CS(=O)COC(=N)CN + 2 water (O): reduction of the nitro group with hydrogen, -455.7, -444.3
CS(=O)COC(=N)C[N+](=O)[O-] + hydrogen ([H][H]) = CS(=O)COC(N)C[N+](=O)[O-]: hydrogenation of the C=N bond, -96.5, -59.2
CS(=O)COC(=N)C[N+](=O)[O-] + chlorine (ClCl) = CS(=O)C(Cl)OC(=N)C[N+](=O)[O-] + hydrogen chloride (Cl): chlorination of a saturated carbon, -116.0, -115.2
CS(=O)COC(=N)C[N+](=O)[O-] + methane (C) = CC(=N)OCS(C)=O + nitromethane (C[N+](=O)[O-]): exchange of groups with methane, -5.4, -20.3
CS(=O)COC(=N)C[N+](=O)[O-] + chlorine (ClCl) = N=C(C[N+](=O)[O-])OCS(=O)CCl + hydrogen chloride (Cl): chlorination of a saturated carbon, -98.4, -97.2